Computed enthalpies of homolysis (isolated molecules, 298.15 K, machine-learned potential, ±0.4 kcal/mol)

COC(=O)OCF

bond,radicals formed,enthalpy of homolysis (kcal/mol)
C-O,methyl radical ([CH3]) + [O]C(=O)OCF,89.5
C-O,COC([O])=O + [CH2]F,94.5
C-O,CO[C]=O + [O]CF,97.2
C-H,[CH2]OC(=O)OCF + hydrogen atom ([H]),100.4
C-H,COC(=O)O[CH]F + hydrogen atom ([H]),102.2
C-O,methoxy radical (C[O]) + O=[C]OCF,103.0
C-F,[CH2]OC(=O)OC + fluorine atom ([F]),115.6

COC(=O)OCN

bond,radicals formed,enthalpy of homolysis (kcal/mol)
C-O,methyl radical ([CH3]) + NCOC([O])=O,87.8
C-O,COC([O])=O + [CH2]N,88.0
C-N,[CH2]OC(=O)OC + amino radical ([NH2]),91.4
C-H,COC(=O)O[CH]N + hydrogen atom ([H]),97.6
C-H,[CH2]OC(=O)OCN + hydrogen atom ([H]),98.2
C-O,methoxy radical (C[O]) + NCO[C]=O,101.5
C-O,CO[C]=O + NC[O],102.0
N-H,COC(=O)OC[NH] + hydrogen atom ([H]),103.5

COC(=O)OCO

bond,radicals formed,enthalpy of homolysis (kcal/mol)
C-O,methyl radical ([CH3]) + [O]C(=O)OCO,89.6
C-O,COC([O])=O + [CH2]O,93.7
C-H,COC(=O)O[CH]O + hydrogen atom ([H]),98.4
C-H,[CH2]OC(=O)OCO + hydrogen atom ([H]),100.1
C-O,[CH2]OC(=O)OC + hydroxyl radical ([OH]),101.4
C-O,CO[C]=O + [O]CO,101.8
C-O,methoxy radical (C[O]) + O=[C]OCO,103.8
O-H,COC(=O)OC[O] + hydrogen atom ([H]),107.5